## Computed proton affinities (isolated molecules, 298.15 K, ±0.02 eV)

### C=CC1CCC(S)C1

ion formed: atom; proton affinity (eV)
C=CC1CCC([SH2+])C1: S; 8.419

### C=CC1CCC(SC)C1

C=CC1CCC([SH+]C)C1: S; 8.932